Geometry and vibrations, calculated (isolated molecules, Å, at the energy minimum)

CC(=O)c1ccc(C(=O)O)cn1, C8H7NO3

Harmonic vibrations (cm^-1): 46, 69, 74, 139, 144, 232, 242, 291, 401, 432, 433, 477, 539, 584, 610, 613, 642, 700, 746, 793, 819, 892, 971, 972, 1023, 1041, 1047, 1110, 1123, 1140, 1221, 1277, 1310, 1321, 1396, 1397, 1422, 1465, 1474, 1516, 1613, 1644, 1758, 1805, 3059, 3131, 3173, 3206, 3210, 3227, 3776
Zero-point energy: 369.3 kJ/mol
Entropy at 298.15 K (vibrations below 60 cm^-1 counted as 60): 430.7 J/(mol K)
Rotational constants (GHz): 2.859, 0.481, 0.413

19
C8H7NO3
H -0.939 -3.720 2.167
C 0.411 2.492 -1.897
O 0.491 -1.777 2.864
O 1.079 3.478 -1.717
C 0.289 1.377 -0.927
O -0.308 2.291 -3.017
C 0.057 -0.669 0.833
C 0.852 0.421 1.184
C -0.482 0.246 -1.187
H -0.578 -3.394 0.445
N -0.600 -0.766 -0.327
C -0.084 -1.818 1.797
H -1.019 0.155 -2.120
C 0.970 1.465 0.284
H -0.157 3.064 -3.576
H -1.959 -2.628 1.184
C -0.945 -2.974 1.379
H 1.351 0.421 2.141
H 1.572 2.337 0.492

CC(=O)c1ccc(C(C)(C)C)cn1, C11H15NO

Harmonic vibrations (cm^-1): 40, 63, 70, 136, 145, 185, 240, 244, 262, 285, 332, 334, 340, 388, 405, 413, 451, 500, 542, 563, 607, 645, 649, 779, 788, 864, 872, 947, 957, 957, 966, 970, 1004, 1040, 1046, 1048, 1056, 1111, 1142, 1160, 1237, 1247, 1281, 1313, 1326, 1333, 1393, 1403, 1403, 1420, 1433, 1466, 1474, 1488, 1491, 1495, 1507, 1514, 1518, 1529, 1610, 1637, 1754, 3030, 3030, 3035, 3058, 3106, 3108, 3110, 3114, 3116, 3118, 3131, 3166, 3170, 3205, 3221
Zero-point energy: 625.3 kJ/mol
Entropy at 298.15 K (vibrations below 60 cm^-1 counted as 60): 472.3 J/(mol K)
Rotational constants (GHz): 2.078, 0.405, 0.367

28
C11H15NO
O -4.024 -1.217 -1.748
H -3.320 1.660 -2.648
C -1.497 -1.406 -0.553
N -1.450 0.979 -0.760
H 1.054 0.354 2.834
H 1.738 -1.939 1.971
C -0.236 -1.399 0.027
H 2.718 0.882 2.557
H 1.376 1.798 1.872
H 2.478 -2.097 0.371
H 2.844 -0.030 -1.070
C 2.371 -1.442 1.235
H -4.968 1.010 -2.400
C 0.429 -0.190 0.218
H 3.358 -1.312 1.679
H 0.221 1.936 -0.079
H -2.047 -2.320 -0.719
C -3.425 -0.177 -1.564
C -0.243 0.965 -0.201
C -3.991 1.159 -1.952
C 1.731 0.794 2.102
C 1.812 -0.077 0.843
C -2.065 -0.197 -0.931
H 0.219 -2.332 0.325
H 3.767 0.655 0.275
C 2.771 0.571 -0.163
H -4.062 1.802 -1.076
H 2.441 1.570 -0.444